Distorted molecules: calculated positions (Å) and forces (kJ/mol/Å, ±0.9); atoms in the order of the SMILES, hydrogens last

C=C/C=C(\S)C(=O)c1ccc(C)cc1

Energy above the relaxed shape: 122.7 kJ/mol

atom	x (Å)	y (Å)	z (Å)	Fx (kJ/mol/Å)	Fy (kJ/mol/Å)	Fz (kJ/mol/Å)
C1	3.149	2.885	0.844	-36.8	-8.9	-15.2
C2	3.296	1.553	0.851	316.8	64.1	132.2
C3	2.437	0.561	0.484	-775.8	591.4	-309.4
C4	2.343	-0.698	0.414	144.6	-485.8	46.1
S5	3.777	-1.537	0.981	30.4	-92.6	10.2
C6	1.260	-1.555	-0.152	-33.9	10.9	-15.4
O7	1.505	-2.688	-0.530	8.3	20.0	9.0
C8	-0.126	-1.021	-0.262	3.3	3.4	4.8
C9	-0.706	-0.227	0.727	1.7	0.3	-0.4
C10	-2.033	0.171	0.614	2.0	-1.8	0.2
C11	-2.802	-0.197	-0.489	1.0	-1.7	-0.9
C12	-4.240	0.218	-0.600	-1.1	-1.5	-0.1
C13	-2.212	-0.992	-1.475	1.1	1.6	1.5
C14	-0.897	-1.414	-1.357	-1.2	-1.7	-4.5
H15	2.231	3.343	0.501	-4.0	-2.6	-0.8
H16	3.940	3.539	1.180	1.0	-8.6	-1.3
H17	4.226	1.119	1.199	51.7	47.7	21.0
H18	1.348	1.101	0.024	276.3	-133.7	117.0
H19	3.381	-2.709	0.463	13.8	-5.2	4.8
H20	-0.130	0.061	1.595	1.0	1.1	-0.4
H21	-2.476	0.774	1.394	-0.5	1.2	0.9
H22	-4.441	1.105	-0.004	0.1	1.5	0.7
H23	-4.897	-0.577	-0.245	0.7	0.2	-0.5
H24	-4.509	0.429	-1.634	0.1	0.2	-0.3
H25	-2.793	-1.286	-2.339	-0.2	-0.5	-0.2
H26	-0.450	-2.049	-2.110	-0.5	1.0	1.0

O=C[C@H]1O[C@H]1OC(F)(F)F

Energy above the relaxed shape: 85.6 kJ/mol

atom	x (Å)	y (Å)	z (Å)	Fx (kJ/mol/Å)	Fy (kJ/mol/Å)	Fz (kJ/mol/Å)
O1	2.043	-0.621	-2.528	16.3	-92.2	50.4
C2	1.342	-0.110	-1.686	37.5	218.2	-238.8
C3	1.485	-0.318	-0.249	280.6	28.0	-196.3
O4	1.169	0.833	0.617	57.7	100.8	-74.1
C5	0.405	-0.263	0.554	-619.7	-147.2	445.5
O6	-0.923	-0.150	-0.028	280.8	12.8	-80.9
C7	-1.951	0.247	0.747	261.5	-99.4	-29.0
F8	-2.918	0.298	-0.043	-359.1	51.6	-204.8
F9	-2.171	-0.663	1.645	-53.2	-98.3	197.1
F10	-1.772	1.398	1.315	33.4	127.4	92.7
H11	0.724	0.741	-2.079	-30.7	-61.8	98.9
H12	2.370	-0.790	0.078	67.0	-77.9	6.1
H13	0.302	-0.859	1.489	27.6	38.0	-66.7